Isomers, computed (isolated molecules, 298.15 K):

**C9H10N6O (±0.7 kcal/mol)**

isomer: ΔH relative to the lowest isomer listed (kcal/mol)
- CN(C)Cc1nc(C#Cc2conn2)n[nH]1: 55.1
- Cc1nnc(/N=N/c2cccnc2CO)[nH]1: 0.0
- Nc1cnnn1C(=C\n1cccc1)/C=N/O: 43.1

**C6H5FN2 (±0.4 kcal/mol)**

- C#Cc1cc(CF)n[nH]1: 42.4
- CC#Cc1cc(F)n[nH]1: 37.6
- N#CCc1ccc(F)[nH]1: 4.5
- C=Cc1ncc(F)cn1: 7.9
- N#Cc1ccc(CF)[nH]1: 0.0
- C#CCc1cc(F)[nH]n1: 46.6

**C3H5F2O4P (±0.2 kcal/mol)**

- O=P(O)(O)O/C=C/C(F)F: 0.0
- O=P(O)(O)O/C=C\C(F)F: 0.4